## Calculated conformers (gas phase, atoms numbered as in the SMILES, hydrogens last, machine-learned potential, ±0.1 kcal/mol)

### C=C[C@@H](O)c1ccc(C#N)cc1

conformer: shape | relative energy (kcal/mol)
- 1: C1-C2-C3-O4 118°; C2-C3-O4-H17 -53°; C2-C3-C5-C6 64° | 0.00
- 2: C1-C2-C3-O4 -133°; C2-C3-O4-H17 -174°; C2-C3-C5-C6 98° | 0.95
- 3: C1-C2-C3-O4 -7°; C2-C3-O4-H17 -55°; C2-C3-C5-C6 94° | 1.03
- 4: C1-C2-C3-O4 125°; C2-C3-O4-H17 177°; C2-C3-C5-C6 101° | 1.13
- 5: C1-C2-C3-O4 -121°; C2-C3-O4-H17 -43°; C2-C3-C5-C6 85° | 1.91

### OB(O)[C@@H]1NCC[C@@]2([C@@H](O)c3ccco3)N[C@H]2O1

- 1: H19-O1-B2-O3 175°; O1-B2-O3-H20 -175°; O1-B2-C4-N5 152°; C7-C8-C9-O10 162°; C8-C9-O10-H28 172°; hydrogen bond O1-H···O18 2.27 Å; hydrogen bond O3-H···N5 2.28 Å; hydrogen bond N16-H···O10 2.17 Å | 0.00
- 2: H19-O1-B2-O3 179°; O1-B2-O3-H20 -178°; O1-B2-C4-N5 148°; C7-C8-C9-O10 -64°; C8-C9-O10-H28 115°; hydrogen bond O1-H···O18 2.26 Å | 0.71
- 3: H19-O1-B2-O3 175°; O1-B2-O3-H20 -175°; O1-B2-C4-N5 152°; C7-C8-C9-O10 166°; C8-C9-O10-H28 97°; hydrogen bond O1-H···O18 2.26 Å; hydrogen bond O3-H···N5 2.28 Å; hydrogen bond N16-H···O10 2.23 Å | 1.05
- 4: H19-O1-B2-O3 -178°; O1-B2-O3-H20 176°; O1-B2-C4-N5 -37°; C7-C8-C9-O10 -51°; C8-C9-O10-H28 169°; hydrogen bond O3-H···O18 2.20 Å | 2.01

### OB(O)[C@@H]1NCC[C@@]2([C@H](O)c3ccco3)N[C@H]2O1

- 1: H19-O1-B2-O3 176°; O1-B2-O3-H20 -177°; O1-B2-C4-N5 148°; C7-C8-C9-O10 -175°; C8-C9-O10-H28 -165°; hydrogen bond O1-H···O18 2.22 Å | 0.00
- 2: H19-O1-B2-O3 176°; O1-B2-O3-H20 -177°; O1-B2-C4-N5 148°; C7-C8-C9-O10 -55°; C8-C9-O10-H28 -75°; hydrogen bond O1-H···O18 2.21 Å | 1.25
- 3: H19-O1-B2-O3 179°; O1-B2-O3-H20 1°; O1-B2-C4-N5 132°; C7-C8-C9-O10 -166°; C8-C9-O10-H28 -167°; hydrogen bond O1-H···O18 2.07 Å | 1.37
- 4: H19-O1-B2-O3 180°; O1-B2-O3-H20 1°; O1-B2-C4-N5 130°; C7-C8-C9-O10 -59°; C8-C9-O10-H28 -71°; hydrogen bond O1-H···O18 2.06 Å | 3.01
- 5: H19-O1-B2-O3 -1°; O1-B2-O3-H20 1°; O1-B2-C4-N5 43°; C7-C8-C9-O10 -166°; C8-C9-O10-H28 -167° | 6.57